Computed reaction enthalpies from bond strengths (isolated molecules, 298.15 K, bond dissociation enthalpies in kcal/mol, ±0.5 kcal/mol)

C[Si](C)(C)CCOC=O + C → CC(=O)OCC[Si](C)(C)C + [H][H]; broken C-H in C[Si](C)(C)CCOC=O 98.6, C-H in C 104.7; formed C-C in CC(=O)OCC[Si](C)(C)C 93.7, H-H in [H][H] 104.1; ΔH 203.3 - 197.8 = 5.5 kcal/mol